## Calculated acidities of CCc1nnc(S)[nH]1 (gas phase, 298.15 K, ±0.5 kcal/mol)

ion formed          atom  deprotonation enthalpy (kcal/mol)
CCc1nnc([S-])[nH]1  S     329.8
CCc1nnc(S)[n-]1     N     332.6